**Calculated effects of one substituent (isolated molecules, 298.15 K, machine-learned potential, ±0.5 kcal/mol)**

**Bond dissociation enthalpy**

substituent,molecule,product,bond dissociation enthalpy (kcal/mol)
bromo,CCC(C)Br,C[CH]C(C)Br + [H],95.8
methylsulfonyl,CCC(C)S(C)(=O)=O,C[CH]C(C)S(C)(=O)=O + [H],97.1
methylthio,CCC(C)SC,C[CH]C(C)SC + [H],97.2
tert-butyl,CCC(C)C(C)(C)C,C[CH]C(C)C(C)(C)C + [H],97.2
dimethoxyphosphoryl,CCC(C)P(=O)(OC)OC,C[CH]C(C)P(=O)(OC)OC + [H],97.3
mercapto,CCC(C)S,C[CH]C(C)S + [H],97.3
phosphono,CCC(C)P(=O)(O)O,C[CH]C(C)P(=O)(O)O + [H],97.6
chloro,CCC(C)Cl,C[CH]C(C)Cl + [H],97.8
isopropyl,CCC(C)C(C)C,C[CH]C(C)C(C)C + [H],97.9
ethyl,CCC(C)CC,C[CH]C(C)CC + [H],98.2
hydroxymethyl,CCC(C)CO,C[CH]C(C)CO + [H],98.2
dimethylamino,CCC(C)N(C)C,C[CH]C(C)N(C)C + [H],98.3
acetyl,CCC(C)C(C)=O,C[CH]C(C)C(C)=O + [H],98.4
formyl,CCC(C)C=O,C[CH]C(C)C=O + [H],98.4
aminomethyl,CCC(C)CN,C[CH]C(C)CN + [H],98.5
H,CCCC (butane),C[CH]CC + [H],98.7
methyl,CCC(C)C,C[CH]C(C)C + [H],98.8
cyclopropyl,CCC(C)C1CC1,C[CH]C(C)C1CC1 + [H],98.8
benzyl,CCC(C)Cc1ccccc1,C[CH]C(C)Cc1ccccc1 + [H],98.8
vinyl,C=CC(C)CC,C=CC(C)[CH]C + [H],98.9
phenyl,CCC(C)c1ccccc1,C[CH]C(C)c1ccccc1 + [H],98.9
methoxy,CCC(C)OC,C[CH]C(C)OC + [H],99.0
trifluoromethyl,CCC(C)C(F)(F)F,C[CH]C(C)C(F)(F)F + [H],99.0
amino,CCC(C)N,C[CH]C(C)N + [H],99.2
acetamido,CCC(C)NC(C)=O,C[CH]C(C)NC(C)=O + [H],99.2
hydroxy,CCC(C)O,C[CH]C(C)O + [H],99.3
carbamoyl,CCC(C)C(N)=O,C[CH]C(C)C(N)=O + [H],99.3
nitro,CCC(C)[N+](=O)[O-],C[CH]C(C)[N+](=O)[O-] + [H],99.4
nitrosooxy,CCC(C)ON=O,C[CH]C(C)ON=O + [H],99.5
carboxy,CCC(C)C(=O)O,C[CH]C(C)C(=O)O + [H],99.6
methoxycarbonyl,CCC(C)C(=O)OC,C[CH]C(C)C(=O)OC + [H],99.7
fluoro,CCC(C)F,C[CH]C(C)F + [H],99.8
dimethoxyphosphoryloxy,CCC(C)OP(=O)(OC)OC,C[CH]C(C)OP(=O)(OC)OC + [H],99.8
acetoxy,CCC(C)OC(C)=O,C[CH]C(C)OC(C)=O + [H],99.9
ethynyl,C#CC(C)CC,C#CC(C)[CH]C + [H],100.0
cyano,CCC(C)C#N,C[CH]C(C)C#N + [H],100.2

substituent,molecule,product,bond dissociation enthalpy (kcal/mol)
H,CC(Cl)c1ccc(F)cc1,C[CH]c1ccc(F)cc1 + [Cl],72.3
methyl,CCC(Cl)c1ccc(F)cc1,CC[CH]c1ccc(F)cc1 + [Cl],73.2
2-furyl,Fc1ccc(C(Cl)Cc2ccco2)cc1,Fc1ccc([CH]Cc2ccco2)cc1 + [Cl],74.1
2-oxopropyl,CC(=O)CCC(Cl)c1ccc(F)cc1,CC(=O)CC[CH]c1ccc(F)cc1 + [Cl],74.1
hydroxy,OCC(Cl)c1ccc(F)cc1,OC[CH]c1ccc(F)cc1 + [Cl],75.4
acetamido,CC(=O)NCC(Cl)c1ccc(F)cc1,CC(=O)NC[CH]c1ccc(F)cc1 + [Cl],75.8

**Deprotonation enthalpy**

substituent,molecule,product,deprotonation enthalpy (kcal/mol)
cyano,N#CCC(=O)C(=O)CCl,N#CCC(=O)C(=O)[CH-]Cl,329.9
difluoromethyl,O=C(CCl)C(=O)CC(F)F,O=C([CH-]Cl)C(=O)CC(F)F,334.1
4-pyridyl,O=C(CCl)C(=O)Cc1ccncc1,O=C([CH-]Cl)C(=O)Cc1ccncc1,335.3
acetyl,CC(=O)CC(=O)C(=O)CCl,CC(=O)CC(=O)C(=O)[CH-]Cl,337.3
4-methylphenyl,Cc1ccc(CC(=O)C(=O)CCl)cc1,Cc1ccc(CC(=O)C(=O)[CH-]Cl)cc1,340.3
H,CC(=O)C(=O)CCl,CC(=O)C(=O)[CH-]Cl,343.4